**Reaction energies, computed (isolated molecules, 298.15 K, ±0.5 to 1 kcal/mol)**

reaction	type	reaction enthalpy (kcal/mol)	Gibbs energy of reaction (kcal/mol)
COC(=O)C1CCCC([N+](=O)[O-])O1 + ClCl (chlorine) -> COC(=O)C1CCCC(Cl)([N+](=O)[O-])O1 + Cl (hydrogen chloride)	chlorination of a saturated carbon	-26.1	-25.3
COC(=O)C1CCCC([N+](=O)[O-])O1 + O (water) -> CO (methanol) + O=C(O)C1CCCC([N+](=O)[O-])O1	hydrolysis of the C(=O)-O bond	4.8	3.8
COC(=O)C1CCCC([N+](=O)[O-])O1 + ClCl (chlorine) -> COC(=O)C1(Cl)CCCC([N+](=O)[O-])O1 + Cl (hydrogen chloride)	chlorination of a saturated carbon	-28.1	-27.5
COC(=O)C1CCCC([N+](=O)[O-])O1 + C (methane) -> CC1CCCC([N+](=O)[O-])O1 + COC=O (methyl formate)	exchange of groups with methane	3.4	1.5
COC(=O)C1CCCC([N+](=O)[O-])O1 + 3 [H][H] (hydrogen) -> COC(=O)C1CCCC(N)O1 + 2 O (water)	reduction of the nitro group with hydrogen	-109.3	-106.1
C=CC(OCC=CCF)Oc1ccccc1 + C (methane) -> C=CCOC(C=C)Oc1ccccc1 + CCF	exchange of groups with methane	3.0	0.2
C=CC(OCC=CCF)Oc1ccccc1 + ClCl (chlorine) -> C=CC(OCC=CCF)Oc1ccc(Cl)cc1 + Cl (hydrogen chloride)	chlorination of the aromatic ring	-29.3	-29.4
C=CC(OCC=CCF)Oc1ccccc1 + C=CC=C (1,3-butadiene) -> FCC=CCOC(Oc1ccccc1)C1CC=CCC1	Diels-Alder reaction with 1,3-butadiene	-41.4	-26.6
C=CC(OCC=CCF)Oc1ccccc1 + C (methane) -> C=C (ethylene) + CC(OCC=CCF)Oc1ccccc1	exchange of groups with methane	3.1	1.6
C=CC(OCC=CCF)Oc1ccccc1 + ClCl (chlorine) -> C=CC(OCC=CCF)Oc1ccccc1Cl + Cl (hydrogen chloride)	chlorination of the aromatic ring	-29.4	-28.7
C=CC(OCC=CCF)Oc1ccccc1 + ClCl (chlorine) -> C=CC(Cl)(OCC=CCF)Oc1ccccc1 + Cl (hydrogen chloride)	chlorination of a saturated carbon	-30.4	-30.2
C=CC(OCC=CCF)Oc1ccccc1 + Cl (hydrogen chloride) -> CC(Cl)C(OCC=CCF)Oc1ccccc1	addition of hydrogen chloride to the C=C bond	-17.0	-6.4
C=CC(OCC=CCF)Oc1ccccc1 + BrBr (bromine) -> C=CC(OCC(Br)C(Br)CF)Oc1ccccc1	addition of bromine to the C=C bond	-28.2	-16.0
C#CCC(=O)C=CC=C + [H][H] (hydrogen) -> C#CCC(=O)C=CCC	hydrogenation of the C=C bond	-26.4	-17.8
C#CCC(=O)C=CC=C + BrBr (bromine) -> C#CCC(=O)C=CC(Br)CBr	addition of bromine to the C=C bond	-23.9	-12.1
C#CCC(=O)C=CC=C + [H][H] (hydrogen) -> C=CC=CC(=O)CC=C	hydrogenation of the C#C bond to C=C	-40.8	-32.0
C#CCC(=O)C=CC=C + ClCl (chlorine) -> C#CC(Cl)C(=O)C=CC=C + Cl (hydrogen chloride)	chlorination of a saturated carbon	-24.5	-23.8
C#CCC(=O)C=CC=C + Cl (hydrogen chloride) -> C#CCC(=O)C(Cl)CC=C	addition of hydrogen chloride to the C=C bond	-7.0	3.9
C#CCC(=O)C=CC=C + [H][H] (hydrogen) -> C#CCC(=O)CCC=C	hydrogenation of the C=C bond	-23.5	-14.8
C#CCC(=O)C=CC=C + Cl (hydrogen chloride) -> C#CCC(=O)C=CCCCl	addition of hydrogen chloride to the C=C bond	-10.0	0.3
C#CCC(=O)C=CC=C + BrBr (bromine) -> C#CCC(=O)C(Br)C(Br)C=C	addition of bromine to the C=C bond	-20.5	-8.7
CC=CC1CO1 + ClCl (chlorine) -> CC=CC1OC1Cl + Cl (hydrogen chloride)	chlorination of a saturated carbon	-31.5	-31.1
CC=CC1CO1 + C (methane) -> C=CC (propene) + CC1CO1 (methyloxirane)	exchange of groups with methane	4.2	2.5
CC=CC1CO1 + Br (hydrogen bromide) -> CC(Br)CC1CO1	addition of hydrogen bromide to the C=C bond	-17.9	-7.0
CC=CC1CO1 + Br (hydrogen bromide) -> CCC(Br)C1CO1	addition of hydrogen bromide to the C=C bond	-17.3	-6.5
CC=CC1CO1 + ClCl (chlorine) -> ClCC=CC1CO1 + Cl (hydrogen chloride)	chlorination of a saturated carbon	-27.9	-27.6
CC=CC1CO1 + O (water) -> CC(O)CC1CO1	addition of water to the C=C bond	-11.9	-0.1
CC=CC1CO1 + Cl (hydrogen chloride) -> CC(Cl)CC1CO1	addition of hydrogen chloride to the C=C bond	-16.1	-5.2
CC=CC1CO1 + C (methane) -> C=CC1CO1 (vinyloxirane) + CC (ethane)	exchange of groups with methane	4.6	4.1
CS(=O)(=O)c1cccc(OC(F)(F)F)c1 + O[N+](=O)[O-] (nitric acid) -> CS(=O)(=O)c1cc(OC(F)(F)F)ccc1[N+](=O)[O-] + O (water)	nitration of the aromatic ring with nitric acid	-21.7	-19.8
CS(=O)(=O)c1cccc(OC(F)(F)F)c1 + ClCl (chlorine) -> CS(=O)(=O)c1cccc(OC(F)(F)F)c1Cl + Cl (hydrogen chloride)	chlorination of the aromatic ring	-23.3	-22.4
CS(=O)(=O)c1cccc(OC(F)(F)F)c1 + ClCl (chlorine) -> O=S(=O)(CCl)c1cccc(OC(F)(F)F)c1 + Cl (hydrogen chloride)	chlorination of a saturated carbon	-22.9	-22.0
CS(=O)(=O)c1cccc(OC(F)(F)F)c1 + ClCl (chlorine) -> CS(=O)(=O)c1cc(OC(F)(F)F)ccc1Cl + Cl (hydrogen chloride)	chlorination of the aromatic ring	-24.7	-23.8
CS(=O)(=O)c1cccc(OC(F)(F)F)c1 + O[N+](=O)[O-] (nitric acid) -> CS(=O)(=O)c1cccc(OC(F)(F)F)c1[N+](=O)[O-] + O (water)	nitration of the aromatic ring with nitric acid	-18.3	-16.5
NC(=O)c1cccc2cc(CO)[nH]c12 + O[N+](=O)[O-] (nitric acid) -> NC(=O)c1cc([N+](=O)[O-])cc2cc(CO)[nH]c12 + O (water)	nitration of the aromatic ring with nitric acid	-32.1	-30.9
NC(=O)c1cccc2cc(CO)[nH]c12 + ClCl (chlorine) -> NC(=O)c1ccc(Cl)c2cc(CO)[nH]c12 + Cl (hydrogen chloride)	chlorination of the aromatic ring	-30.2	-29.7
NC(=O)c1cccc2cc(CO)[nH]c12 + ClCl (chlorine) -> NC(=O)c1cccc2cc(C(O)Cl)[nH]c12 + Cl (hydrogen chloride)	chlorination of a saturated carbon	-32.1	-31.1
NC(=O)c1cccc2cc(CO)[nH]c12 + C (methane) -> CO (methanol) + Cc1cc2cccc(C(N)=O)c2[nH]1	exchange of groups with methane	4.2	2.2
NC(=O)c1cccc2cc(CO)[nH]c12 + O (water) -> N (ammonia) + O=C(O)c1cccc2cc(CO)[nH]c12	hydrolysis of the C(=O)-N bond	0.3	0.7
NC(=O)c1cccc2cc(CO)[nH]c12 -> NC(=O)c1cccc2cc(C=O)[nH]c12 + [H][H] (hydrogen)	loss of hydrogen from the alcohol	13.8	5.5
NC(=O)c1cccc2cc(CO)[nH]c12 + O[N+](=O)[O-] (nitric acid) -> NC(=O)c1cccc2c([N+](=O)[O-])c(CO)[nH]c12 + O (water)	nitration of the aromatic ring with nitric acid	-32.9	-30.6
NC(=O)c1cccc2cc(CO)[nH]c12 + ClCl (chlorine) -> NC(=O)c1cc(Cl)cc2cc(CO)[nH]c12 + Cl (hydrogen chloride)	chlorination of the aromatic ring	-28.9	-28.4
COc1ccc(CN(C)C=O)cc1 + C (methane) -> CN(C)C=O (N,N-dimethylformamide) + COc1ccc(C)cc1	exchange of groups with methane	4.9	1.4
COc1ccc(CN(C)C=O)cc1 + ClCl (chlorine) -> COc1ccc(C(Cl)N(C)C=O)cc1 + Cl (hydrogen chloride)	chlorination of a saturated carbon	-29.6	-29.2
COc1ccc(CN(C)C=O)cc1 + ClCl (chlorine) -> COc1ccc(CN(C)C=O)c(Cl)c1 + Cl (hydrogen chloride)	chlorination of the aromatic ring	-29.7	-28.9
COc1ccc(CN(C)C=O)cc1 + ClCl (chlorine) -> COc1ccc(CN(C)C=O)cc1Cl + Cl (hydrogen chloride)	chlorination of the aromatic ring	-27.7	-27.1
COc1ccc(CN(C)C=O)cc1 + ClCl (chlorine) -> COc1ccc(CN(C=O)CCl)cc1 + Cl (hydrogen chloride)	chlorination of a saturated carbon	-30.2	-29.4
COc1ccc(CN(C)C=O)cc1 + OO (hydrogen peroxide) -> COc1ccc(CN(C)C(=O)O)cc1 + O (water)	oxidation of the C(=O)-H group with hydrogen peroxide	-81.8	-80.6
COc1ccc(CN(C)C=O)cc1 + O (water) -> CNCc1ccc(OC)cc1 + O=CO (formic acid)	hydrolysis of the C(=O)-N bond	9.9	8.5
COc1ccc(CN(C)C=O)cc1 + O[N+](=O)[O-] (nitric acid) -> COc1ccc(CN(C)C=O)c([N+](=O)[O-])c1 + O (water)	nitration of the aromatic ring with nitric acid	-27.4	-25.8